Reaction energies (calculated, isolated molecules, 298.15 K, machine-learned potential, ±0.6 kcal/mol)

| reaction | reaction enthalpy (kcal/mol) | ΔG (kcal/mol) | log10 K |
| --- | --- | --- | --- |
| NCC(=O)C1CCCC1 + NO (hydroxylamine) ⇌ NCC(=NO)C1CCCC1 + O (water) | -8.7 | -6.4 | 4.7 |
| NCC(=O)C1CCCC1 + CN (methylamine) ⇌ CN=C(CN)C1CCCC1 + O (water) | 1.9 | 3.0 | -2.2 |
| N#Cc1nc(CN)cs1 + C (methane) ⇌ C#N (hydrogen cyanide) + Cc1nc(CN)cs1 | 1.8 | 0.8 | -0.6 |
| N#Cc1nc(CN)cs1 + O[N+](=O)[O-] (nitric acid) ⇌ N#Cc1nc(CN)c([N+](=O)[O-])s1 + O (water) | -21.0 | -19.6 | 14.4 |